Effects of one substituent (calculated, gas phase, 298.15 K, ±2 kJ/mol)

Deprotonation enthalpy:

| substituent | molecule | product | deprotonation enthalpy (kJ/mol) |
| --- | --- | --- | --- |
| formyl | O=CC1CCN(O)C(=O)C1 | O=C[C-]1CCN(O)C(=O)C1 | 1464.6 |
| cyano | N#CC1CCN(O)C(=O)C1 | N#C[C-]1CCN(O)C(=O)C1 | 1505.9 |
| acetyl | CC(=O)C1CCN(O)C(=O)C1 | CC(=O)[C-]1CCN(O)C(=O)C1 | 1484.0 |
| nitro | O=C1CC([N+](=O)[O-])CCN1O | O=C1C[C-]([N+](=O)[O-])CCN1O | 1439.6 |
| methoxycarbonyl | COC(=O)C1CCN(O)C(=O)C1 | COC(=O)[C-]1CCN(O)C(=O)C1 | 1499.0 |
| carboxy | O=C(O)C1CCN(O)C(=O)C1 | O=C(O)[C-]1CCN(O)C(=O)C1 | 1485.5 |
| methylsulfonyl | CS(=O)(=O)C1CCN(O)C(=O)C1 | CS(=O)(=O)[C-]1CCN(O)C(=O)C1 | 1491.0 |
| carbamoyl | NC(=O)C1CCN(O)C(=O)C1 | NC(=O)[C-]1CCN(O)C(=O)C1 | 1515.8 |

Proton affinity:

| substituent | molecule | product | proton affinity (kJ/mol) |
| --- | --- | --- | --- |
| cyano | N#Cc1cnccc1C1CC1 | N#Cc1c[nH+]ccc1C1CC1 | 916.6 |
| hydroxymethyl | OCc1cnccc1C1CC1 | OCc1c[nH+]ccc1C1CC1 | 975.6 |
| trifluoromethyl | FC(F)(F)c1cnccc1C1CC1 | FC(F)(F)c1c[nH+]ccc1C1CC1 | 927.7 |
| carbamoyl | NC(=O)c1cnccc1C1CC1 | NC(=O)c1c[nH+]ccc1C1CC1 | 946.0 |
| bromo | Brc1cnccc1C1CC1 | Brc1c[nH+]ccc1C1CC1 | 941.2 |
| methyl | Cc1cnccc1C1CC1 | Cc1c[nH+]ccc1C1CC1 | 972.2 |
| ethyl | CCc1cnccc1C1CC1 | CCc1c[nH+]ccc1C1CC1 | 973.9 |
| methoxy | COc1cnccc1C1CC1 | COc1c[nH+]ccc1C1CC1 | 971.1 |
| nitro | O=[N+]([O-])c1cnccc1C1CC1 | O=[N+]([O-])c1c[nH+]ccc1C1CC1 | 907.4 |
| chloro | Clc1cnccc1C1CC1 | Clc1c[nH+]ccc1C1CC1 | 940.3 |
| acetyl | CC(=O)c1cnccc1C1CC1 | CC(=O)c1c[nH+]ccc1C1CC1 | 944.6 |
| cyclopropyl | c1cc(C2CC2)c(C2CC2)cn1 | c1cc(C2CC2)c(C2CC2)c[nH+]1 | 976.5 |
| aminomethyl | NCc1cnccc1C1CC1 | NCc1c[nH+]ccc1C1CC1 | 985.4 |
| H | c1cc(C2CC2)ccn1 ((4-pyridyl)cyclopropane) | c1cc(C2CC2)cc[nH+]1 | 960.5 |
| tert-butyl | CC(C)(C)c1cnccc1C1CC1 | CC(C)(C)c1c[nH+]ccc1C1CC1 | 981.3 |
| methylsulfonyl | CS(=O)(=O)c1cnccc1C1CC1 | CS(=O)(=O)c1c[nH+]ccc1C1CC1 | 930.7 |
| fluoro | Fc1cnccc1C1CC1 | Fc1c[nH+]ccc1C1CC1 | 936.4 |
| acetamido | CC(=O)Nc1cnccc1C1CC1 | CC(=O)Nc1c[nH+]ccc1C1CC1 | 975.3 |
| benzyl | c1ccc(Cc2cnccc2C2CC2)cc1 | c1ccc(Cc2c[nH+]ccc2C2CC2)cc1 | 974.6 |
| ethynyl | C#Cc1cnccc1C1CC1 | C#Cc1c[nH+]ccc1C1CC1 | 951.9 |
| hydroxy | Oc1cnccc1C1CC1 | Oc1c[nH+]ccc1C1CC1 | 955.5 |
| formyl | O=Cc1cnccc1C1CC1 | O=Cc1c[nH+]ccc1C1CC1 | 932.9 |
| isopropyl | CC(C)c1cnccc1C1CC1 | CC(C)c1c[nH+]ccc1C1CC1 | 979.4 |
| methoxycarbonyl | COC(=O)c1cnccc1C1CC1 | COC(=O)c1c[nH+]ccc1C1CC1 | 953.9 |
| dimethylamino | CN(C)c1cnccc1C1CC1 | CN(C)c1c[nH+]ccc1C1CC1 | 980.5 |
| methylthio | CSc1cnccc1C1CC1 | CSc1c[nH+]ccc1C1CC1 | 967.2 |
| amino | Nc1cnccc1C1CC1 | Nc1c[nH+]ccc1C1CC1 | 974.1 |
| acetoxy | CC(=O)Oc1cnccc1C1CC1 | CC(=O)Oc1c[nH+]ccc1C1CC1 | 953.5 |
| phenyl | c1ccc(-c2cnccc2C2CC2)cc1 | c1ccc(-c2c[nH+]ccc2C2CC2)cc1 | 976.5 |
| mercapto | Sc1cnccc1C1CC1 | Sc1c[nH+]ccc1C1CC1 | 951.1 |
| carboxy | O=C(O)c1cnccc1C1CC1 | O=C(O)c1c[nH+]ccc1C1CC1 | 944.3 |
| vinyl | C=Cc1cnccc1C1CC1 | C=Cc1c[nH+]ccc1C1CC1 | 966.8 |